Geometry (calculated, isolated molecules, Å, at the energy minimum)

33
C8H17N5O2Si
H 0.8785 1.4211 -2.2222
C -1.7167 -2.7653 2.1638
H -0.4708 3.1685 -0.1571
O 2.5640 2.7417 -1.0827
H 1.4467 0.3793 3.1850
H 0.0333 2.7213 -4.1613
C -1.3535 0.6086 -1.3274
C 0.3877 2.8741 -0.7482
H 0.9671 -3.1869 -0.7948
H 1.5463 -2.0392 2.5299
N -0.4102 0.0024 -0.6292
C 0.2552 -3.5721 -0.0645
C 1.0302 -1.3176 1.8888
C 0.5941 -0.0964 2.7032
H -0.5239 4.0015 -3.0743
Si -0.3553 -2.2138 1.0391
O -1.1738 1.6728 -2.1053
N -1.1139 -0.9751 -0.0301
N -2.3973 -0.9504 -0.3624
H 0.1224 0.6474 2.0621
C 0.1538 2.2221 -2.0807
H 1.7506 -1.0183 1.1237
H 0.7547 -4.3477 0.5179
H -0.1163 -0.3690 3.4838
C 0.2223 3.2220 -3.2146
H 3.3421 2.9745 -0.5724
H -2.5654 -3.1283 1.5854
H -0.5716 -4.0343 -0.6040
N 1.5197 3.1512 -0.2351
H 1.2111 3.6739 -3.2363
H -1.3701 -3.5722 2.8112
H -2.0659 -1.9473 2.7931
N -2.5752 0.0516 -1.1847

Structure: CC[Si](C)(C)n1nnc(O[C@@H](C)/C=N\O)n1

39
C12H19N3O4Si
C 1.0958 0.6488 -3.9839
N -0.4316 0.1614 0.8280
O -1.1987 -1.5946 2.0567
Si 1.9057 -0.0797 -2.4252
H -3.1597 0.0823 6.1774
C 0.3660 1.5992 -0.4948
C -4.4437 1.1775 2.9896
H 2.4504 -2.0245 -4.7567
H 0.9773 -2.3237 -2.7208
H -0.9487 -0.9244 4.7723
C -2.5368 0.0467 3.7309
H 2.8783 -3.4823 -3.8772
C -1.6869 -0.1499 4.9648
H -1.1750 0.7928 5.1757
H -5.1527 1.9143 3.3506
H -4.9558 0.2288 2.8162
C 3.5872 0.6938 -2.2494
C 1.9948 -1.9339 -2.6252
H 3.5047 1.7765 -2.1477
H 3.8744 -2.0425 -3.7242
O -1.6963 0.5308 2.6512
C 2.8471 -2.3959 -3.8113
C 0.9693 2.0900 -3.8528
H 0.5561 2.5740 -0.9146
H -3.0088 -0.8817 3.4028
H -3.9919 1.5281 2.0625
N -0.3846 1.4988 0.5821
H 4.2141 0.4855 -3.1174
H 1.7007 0.4211 -4.8629
H 0.3224 -1.6313 -0.0118
H 4.0950 0.3105 -1.3637
H 0.1074 0.2117 -4.1308
C -1.1412 -0.4038 1.8976
O -3.4570 1.0295 4.0025
O -2.4773 -0.5810 6.0478
N 0.9024 3.2317 -3.6723
C 0.2791 -0.5590 -0.0884
C 0.8259 0.3306 -0.9799
H 2.3926 -2.3560 -1.6976

Structure: CC[Si@@](C)(CC#N)c1cnn(C(=O)O[C@@H](CO)OC)c1

47
C15H24FN3O2SSi
H -1.1658 4.5591 -0.1234
H -1.7420 2.4033 -1.3174
H 0.8958 -1.5748 -4.2536
C 0.2375 -0.2557 -2.7270
H 2.7886 1.5934 3.3342
C -1.4257 0.7387 2.2637
H 0.2459 3.5361 -0.3128
N 2.3509 0.7104 3.1411
C -2.5740 -0.3396 -0.3698
S 2.3802 -1.8441 -0.8028
H -3.0820 -3.0126 1.2616
H 1.8299 0.8048 -1.7922
C 1.3013 -1.1538 -3.3312
H -0.5663 3.6368 1.2472
C -2.5723 -1.7909 -0.0563
H 1.3370 1.9893 0.8279
F -0.2346 0.5638 -3.7626
H -1.3236 -0.2423 2.7233
C 1.7857 0.2585 2.0005
H 0.9362 -3.0146 -2.2880
C 0.7601 0.6614 -1.6245
C 0.7842 -1.3405 -0.0576
H 1.0672 -2.9120 1.3962
H -2.6464 2.6247 0.1541
H -2.5344 -0.2189 -1.4513
C 1.6128 0.9413 0.6936
H 0.2920 1.6346 -1.7744
H -3.5005 0.1052 -0.0019
C 0.6707 -1.8985 1.3694
C -1.6372 2.4384 -0.2297
N 1.7212 -1.2719 3.6112
H 2.1572 -0.5308 -3.5975
O -3.1439 -2.0565 1.1387
Si -1.2005 0.7254 0.4106
H 0.0385 -1.8559 -0.6589
O -2.1013 -2.6642 -0.7454
H -0.7131 1.4070 2.7492
C 1.7498 -2.3035 -2.4391
H -2.4302 1.1071 2.4842
C 0.5549 0.1901 -0.1637
H 2.5628 0.9302 0.1502
H 2.5670 -2.8384 -2.9211
N 2.3092 -0.2242 4.1120
H -0.3852 -1.9630 1.6502
C 1.3920 -1.0106 2.3151
C -0.7293 3.6048 0.1689
H -0.6203 -0.8472 -2.4009

Structure: CC[Si@@](C)(CC(=O)O)[C@@]12Cc3[nH]nnc3C[C@@H]1SCC[C@H](F)C2

44
C15H25NO2Si
H 0.8946 -0.6501 4.2081
H -1.8395 2.4913 -3.2445
N 3.3657 -0.0999 -0.6312
H -3.5592 -0.3893 3.0033
O -2.1483 2.3316 -1.2623
C -2.6028 2.0787 -2.5948
H 2.8785 -0.7951 -2.5747
H 4.0944 -2.0811 -0.8800
H 4.4352 1.5491 -1.3357
H -2.5226 -1.6861 -0.5326
H 0.6522 -1.3395 2.6061
C 3.6101 -1.4399 -0.1260
C -3.1243 -0.7703 2.0778
C -0.8500 -0.4572 0.0554
C -1.5154 -1.3704 -0.7741
H 2.4398 0.8722 -2.1998
C 0.1579 -0.8107 3.4218
C -0.4426 0.5104 2.9324
H 0.8873 -1.9056 -3.1049
O -4.0429 1.3729 -0.5320
H -2.8230 -1.8048 2.2456
H 5.1548 -0.0125 -1.7821
C -2.9692 1.8768 -0.2990
C -2.3503 1.9950 1.0511
H -1.4173 -2.5949 -2.5344
C 1.0836 -0.5837 -1.4284
H -0.6126 -1.4707 3.8210
H -0.9322 1.0339 3.7589
H 1.0055 0.6186 0.3234
H -3.1124 2.2948 1.7698
C 0.4495 -0.0763 -0.2954
H 4.2580 -1.3862 0.7471
H -2.7044 1.0078 -2.7562
H -1.5417 2.7238 1.0398
H 5.2674 0.5803 -0.1136
C -0.8964 -1.8838 -1.9078
C 2.4786 -0.1374 -1.7836
C 4.6209 0.5340 -0.9884
H 2.6706 -1.9043 0.1671
H -3.9039 -0.7537 1.3151
C 0.3998 -1.4935 -2.2301
Si -1.6853 0.2885 1.5527
H -3.5607 2.5612 -2.7698
H 0.3526 1.1761 2.5851

Structure: CC[Si@@](C)(CC(=O)OC)c1cccc(CN(C)C)c1

49
C14H31NO2Si
C -2.8856 0.4466 0.1238
H 3.2985 -1.9856 2.2603
H 0.4902 -0.4642 -3.8850
C -0.7322 1.5017 -2.0803
H 2.5357 -1.3579 -1.7730
H 0.1026 -0.0730 1.4789
H 0.5943 -3.0862 -0.2677
H 3.1437 0.1759 3.4650
H -2.7151 0.6399 2.8463
H 0.9246 1.2020 0.6188
N -0.9416 0.2273 -1.4694
O -2.5176 -0.5041 1.1163
H 3.3633 1.4255 0.6776
C -2.1197 2.8023 -0.6600
H 0.2748 1.5595 -2.4888
C 2.2549 -0.2352 1.5235
H -2.8833 -1.1181 3.0016
H 3.5535 -0.0817 -0.2196
C -2.3334 -0.0759 -1.1990
H 1.3888 -0.0350 3.5036
C 0.9433 0.1200 0.8002
H 0.8261 -2.1323 -3.4610
H 4.3794 0.1333 1.3229
H 2.0748 -1.1565 -4.2251
C 2.2167 0.3775 2.9246
C 2.4215 -1.7477 1.6557
H -0.9746 -2.4515 0.2362
H -2.4954 -1.1541 -1.2070
C 1.7455 -0.6843 -2.1198
H -1.4762 1.7553 1.0687
Si 0.3953 -0.6810 -0.8138
H -2.9354 0.3447 -2.0111
H 2.5546 -2.2182 0.6802
C -0.2222 -2.4224 -0.5523
C 1.2604 -1.1330 -3.5012
H -1.4597 1.6308 -2.8940
H -2.1360 3.8265 -0.2920
C -2.4020 1.8519 0.4994
H -3.9829 0.4462 0.0444
H -3.1376 2.3203 1.1565
C 3.4568 0.3430 0.7784
H 2.0837 1.4590 2.8681
H -4.1969 -0.1636 2.2795
O -0.8316 2.6285 -1.2206
H 2.2140 0.3016 -2.1859
H -2.8860 2.7195 -1.4420
H 1.5486 -2.1979 2.1318
H -0.6701 -2.8177 -1.4659
C -3.1102 -0.2617 2.3722

Structure: CC[Si@@](C)(CC(C)(C)C)N1COCC[C@H](OC)C1

28
C8H17NOSi
C -1.9102 -0.2566 -0.2402
H 2.5240 -1.9104 2.1185
H 0.6220 -3.4794 1.6808
H 0.7337 -3.1160 -0.0967
H 1.8067 -0.5870 -1.7481
N 0.8049 2.9918 -1.6194
H 0.2023 -1.1149 2.2007
C 2.0058 -1.8242 1.1756
H 0.4944 3.7317 -2.2229
H 0.0731 1.8010 1.3143
C 0.4846 1.5793 0.3296
Si -0.0491 -0.1798 -0.1317
H 1.5739 1.6103 0.3970
O -1.2055 2.9918 -0.5956
H -3.7108 0.0756 0.9393
C 0.7171 -0.6387 -1.7728
C 0.5834 -1.3010 1.2027
H 1.7893 2.8276 -1.5356
C -2.6315 0.1910 1.0342
C -0.0544 2.5947 -0.6327
H -2.4309 1.2420 1.2381
H 0.4363 -1.6488 -2.0735
C 0.8706 -2.7608 0.9146
H 2.6341 -1.5499 0.3402
H -2.1858 -1.2863 -0.4890
H -2.2337 0.3642 -1.0792
H 0.3712 0.0463 -2.5480
H -2.3154 -0.3935 1.8997

Structure: CC[Si@@](C)(CC(N)=O)C1CC1